Isomers of C11H14 (computed, gas phase, 298.15 K, ±0.9 kJ/mol)

| isomer | relative enthalpy (kJ/mol) |
| --- | --- |
| C=CC[C@H]1C=C[C@H](C=C)C=C1 | 0 |
| C=CC[C@H]1C=C[C@@H](C=C)C=C1 | 0 |